Electron affinities of radicals, calculated (isolated molecules, 298.15 K, from a machine-learned potential, ±2 kJ/mol)

radical	anion	electron affinity (kJ/mol)
CC(=O)OCOC(=O)[C](O)C1CC1	CC(=O)OCOC(=O)[C-](O)C1CC1	144.6
CC(=O)OCOC(=O)[C](O)C(C)(C)C	CC(=O)OCOC(=O)[C-](O)C(C)(C)C	145.3
CC(=O)OCOC(=O)[C](O)C(C)C	CC(=O)OCOC(=O)[C-](O)C(C)C	146.9
[CH2]C(=O)OCOC(=O)C(O)C1CC1	[CH2-]C(=O)OCOC(=O)C(O)C1CC1	227.3
CC(=O)OCOC(=O)[C](O)C(=O)O	CC(=O)OCOC(=O)[C-](O)C(=O)O	228.7
[CH2]C(=O)OCOC(=O)C(O)C(C)C	[CH2-]C(=O)OCOC(=O)C(O)C(C)C	231.0
[CH2]C(=O)OCOC(=O)C(O)C(C)(C)C	[CH2-]C(=O)OCOC(=O)C(O)C(C)(C)C	234.7
[CH2]C(=O)OCOC(=O)C(O)C(=O)O	[CH2-]C(=O)OCOC(=O)C(O)C(=O)O	246.8
CC(=O)OCOC(=O)C([O])C(C)C	CC(=O)OCOC(=O)C([O-])C(C)C	247.7
CC(=O)OCOC(=O)C([O])C(C)(C)C	CC(=O)OCOC(=O)C([O-])C(C)(C)C	250.4
CC(=O)OCOC(=O)C([O])C1CC1	CC(=O)OCOC(=O)C([O-])C1CC1	256.8
CC(=O)OCOC(=O)C(O)C([O])=O	CC(=O)OCOC(=O)C(O)C(=O)[O-]	421.4